Electron affinities of radicals (calculated, isolated molecules, 298.15 K, ±1.9 kJ/mol)

| radical | anion | electron affinity (kJ/mol) |
| --- | --- | --- |
| CC[C]1CCCC1=O | CC[C-]1CCCC1=O | 150 |
| CCC1CC[CH]C1=O | CCC1CC[CH-]C1=O | 164 |